Isomers, calculated (gas phase, 298.15 K, ±0.01 eV)

C12H18N2OSi:

isomer: enthalpy above the lowest of these (eV)
C[Si](C)(C)CC(=O)/N=C/c1ccc(N)cc1: 0.000
C[Si](C)(C)CC(=O)/N=C\c1ccc(N)cc1: 0.146

C6H8N2:

C=C(C)[C@H]1N[C@@H]1C#N: 0.000
C=C(C)[C@H]1N[C@H]1C#N: 0.032